**Acidities (computed, gas phase, 298.15 K, from a machine-learned potential, ±0.6 kcal/mol)**

C=Cc1cc(C(=O)O)cc(C(F)(F)F)c1:

ion formed: atom, deprotonation enthalpy (kcal/mol)
- C=Cc1cc(C(=O)[O-])cc(C(F)(F)F)c1: O, 332.2

C=Cc1cc(C(=O)OC)cc(S(C)(=O)=O)c1:

- C=Cc1cc(C(=O)OC)cc(S([CH2-])(=O)=O)c1: C, 358.8